Electron affinities of radicals (computed, isolated molecules, 298.15 K, from a machine-learned potential, ±2 kJ/mol)

radical: anion, electron affinity (kJ/mol)
- C=CC=CC=C[CH]C#N: C=CC=CC=C[CH-]C#N, 194.4